Computed conformers (gas phase, atoms numbered as in the SMILES, hydrogens last, ±0.4 kJ/mol)

**O=C(C[C@@H]1CC[C@@H](CCCc2nnns2)NC1)[C@H]1SC[C@H]2CC[C@@H]21**

| conformer | shape | relative energy (kJ/mol) |
| --- | --- | --- |
| 1 | O1-C2-C3-C4 -31°; C2-C3-C4-C5 -68°; C6-C7-C8-C9 60°; C7-C8-C9-C10 70°; C8-C9-C10-C11 59°; C3 on C4 equatorial; C8 on C7 equatorial | 0.0 |
| 2 | O1-C2-C3-C4 -10°; C2-C3-C4-C5 -71°; C6-C7-C8-C9 175°; C7-C8-C9-C10 55°; C8-C9-C10-C11 177°; C3 on C4 equatorial; C8 on C7 equatorial | 3.7 |
| 3 | O1-C2-C3-C4 -28°; C2-C3-C4-C5 -67°; C6-C7-C8-C9 60°; C7-C8-C9-C10 176°; C8-C9-C10-C11 62°; C3 on C4 equatorial; C8 on C7 equatorial | 5.0 |
| 4 | O1-C2-C3-C4 36°; C2-C3-C4-C5 -172°; C6-C7-C8-C9 -175°; C7-C8-C9-C10 177°; C8-C9-C10-C11 63°; C3 on C4 equatorial; C8 on C7 equatorial | 6.1 |
| 5 | O1-C2-C3-C4 -5°; C2-C3-C4-C5 -164°; C6-C7-C8-C9 -172°; C7-C8-C9-C10 -178°; C8-C9-C10-C11 -178°; C3 on C4 equatorial; C8 on C7 equatorial | 7.2 |

**O=C(C[C@H]1CC[C@H](O)CC1)c1cccc2c1CCO2**

| conformer | shape | relative energy (kJ/mol) |
| --- | --- | --- |
| 1 | O1-C2-C3-C4 115°; C2-C3-C4-C5 175°; C6-C7-O8-H28 -65°; O1-C2-C11-C12 -27°; C3 on C4 equatorial; O8 on C7 equatorial | 0.0 |
| 2 | O1-C2-C3-C4 -3°; C2-C3-C4-C5 165°; C6-C7-O8-H28 -176°; O1-C2-C11-C12 175° | 15.2 |
| 3 | O1-C2-C3-C4 -109°; C2-C3-C4-C5 52°; C6-C7-O8-H28 56°; O1-C2-C11-C12 -165° | 15.2 |
| 4 | O1-C2-C3-C4 -13°; C2-C3-C4-C5 174°; C6-C7-O8-H28 64°; O1-C2-C11-C12 -169° | 15.9 |
| 5 | O1-C2-C3-C4 105°; C2-C3-C4-C5 170°; C6-C7-O8-H28 59°; O1-C2-C11-C12 170° | 15.9 |

**O=C(C[C@H]1CC[C@H](O)CC1)c1ncns1**

| conformer | shape | relative energy (kJ/mol) |
| --- | --- | --- |
| 1 | O1-C2-C3-C4 9°; C2-C3-C4-C5 70°; C6-C7-O8-H24 57°; O1-C2-C11-N12 -179°; C3 on C4 equatorial; O8 on C7 equatorial | 0.0 |
| 2 | O1-C2-C3-C4 102°; C2-C3-C4-C5 174°; C6-C7-O8-H24 -177°; O1-C2-C11-N12 176°; C3 on C4 equatorial; O8 on C7 equatorial | 0.3 |
| 3 | O1-C2-C3-C4 81°; C2-C3-C4-C5 -67°; C6-C7-O8-H24 56°; O1-C2-C11-N12 176°; C3 on C4 equatorial; O8 on C7 equatorial | 4.5 |
| 4 | O1-C2-C3-C4 82°; C2-C3-C4-C5 -66°; C6-C7-O8-H24 -178°; O1-C2-C11-N12 176°; C3 on C4 equatorial; O8 on C7 equatorial | 4.8 |
| 5 | O1-C2-C3-C4 -1°; C2-C3-C4-C5 -63°; C6-C7-O8-H24 -179°; O1-C2-C11-N12 180°; C3 on C4 equatorial; O8 on C7 equatorial | 5.7 |

**O=C(CC1CCC1)c1ncsn1**

| conformer | shape | relative energy (kJ/mol) |
| --- | --- | --- |
| 1 | O1-C2-C3-C4 3°; C2-C3-C4-C5 69°; O1-C2-C8-N9 0° | 0.0 |
| 2 | O1-C2-C3-C4 -100°; C2-C3-C4-C5 169°; O1-C2-C8-N9 4° | 1.0 |
| 3 | O1-C2-C3-C4 2°; C2-C3-C4-C5 70°; O1-C2-C8-N9 179° | 1.7 |
| 4 | O1-C2-C3-C4 85°; C2-C3-C4-C5 71°; O1-C2-C8-N9 -8° | 1.9 |
| 5 | O1-C2-C3-C4 2°; C2-C3-C4-C5 173°; O1-C2-C8-N9 -1° | 3.1 |

**O=C(C[C@@H]1CC[C@@H]1O)[C@H]1CCCc2ncncc2C1**

| conformer | shape | relative energy (kJ/mol) |
| --- | --- | --- |
| 1 | O1-C2-C3-C4 -74°; C2-C3-C4-C5 170°; C6-C7-O8-H28 -168°; O1-C2-C9-C10 -103°; hydrogen bond O8-H···O1 2.06 Å | 0.0 |
| 2 | O1-C2-C3-C4 14°; C2-C3-C4-C5 168°; C6-C7-O8-H28 -177°; O1-C2-C9-C10 124° | 2.5 |
| 3 | O1-C2-C3-C4 -10°; C2-C3-C4-C5 -77°; C6-C7-O8-H28 166°; O1-C2-C9-C10 -40° | 10.6 |
| 4 | O1-C2-C3-C4 20°; C2-C3-C4-C5 169°; C6-C7-O8-H28 72°; O1-C2-C9-C10 129° | 11.1 |
| 5 | O1-C2-C3-C4 23°; C2-C3-C4-C5 46°; C6-C7-O8-H28 -44°; O1-C2-C9-C10 -39°; hydrogen bond O8-H···O1 1.99 Å | 11.3 |

**O=C(C[C@@H]1CC[C@H]1O)[C@@H]1CCCc2ncncc2C1**

| conformer | shape | relative energy (kJ/mol) |
| --- | --- | --- |
| 1 | O1-C2-C3-C4 -14°; C2-C3-C4-C5 168°; C6-C7-O8-H28 159°; O1-C2-C9-C10 98°; hydrogen bond O8-H···O1 2.05 Å | 0.0 |
| 2 | O1-C2-C3-C4 -17°; C2-C3-C4-C5 171°; C6-C7-O8-H28 159°; O1-C2-C9-C10 99°; hydrogen bond O8-H···O1 2.06 Å | 0.7 |
| 3 | O1-C2-C3-C4 0°; C2-C3-C4-C5 165°; C6-C7-O8-H28 155°; O1-C2-C9-C10 41°; hydrogen bond O8-H···O1 2.06 Å | 2.7 |
| 4 | O1-C2-C3-C4 4°; C2-C3-C4-C5 163°; C6-C7-O8-H28 155°; O1-C2-C9-C10 -89°; hydrogen bond O8-H···O1 2.05 Å | 7.7 |
| 5 | O1-C2-C3-C4 -2°; C2-C3-C4-C5 165°; C6-C7-O8-H28 156°; O1-C2-C9-C10 48°; hydrogen bond O8-H···O1 2.05 Å | 7.8 |